Effects of one substituent, computed (gas phase, 298.15 K, from a machine-learned potential, ±2 kJ/mol)

**Bond dissociation enthalpy**

substituent: molecule, product, bond dissociation enthalpy (kJ/mol)
diazomethyl: [N-]=[N+]=CCCCCC(=O)O, [N-]=[N+]=C[CH]CCCC(=O)O + [H], 308
vinyl: C=CCCCCC(=O)O, C=C[CH]CCCC(=O)O + [H], 358
phenyl: O=C(O)CCCCc1ccccc1, O=C(O)CCC[CH]c1ccccc1 + [H], 368
ethynyl: C#CCCCCC(=O)O, C#C[CH]CCCC(=O)O + [H], 374
formyl: O=CCCCCC(=O)O, O=C[CH]CCCC(=O)O + [H], 379
acetamido: CC(=O)NCCCCC(=O)O, CC(=O)N[CH]CCCC(=O)O + [H], 381
amino: NCCCCC(=O)O, N[CH]CCCC(=O)O + [H], 382
acetyl: CC(=O)CCCCC(=O)O, CC(=O)[CH]CCCC(=O)O + [H], 383
dimethylamino: CN(C)CCCCC(=O)O, CN(C)[CH]CCCC(=O)O + [H], 384
cyano: N#CCCCCC(=O)O, N#C[CH]CCCC(=O)O + [H], 386
methylthio: CSCCCCC(=O)O, CS[CH]CCCC(=O)O + [H], 387
carboxy: O=C(O)CCCCC(=O)O, O=C(O)[CH]CCCC(=O)O + [H], 389
peroxycarboxy: O=C(O)CCCCC(=O)OO, O=C(O)CCC[CH]C(=O)OO + [H], 392
carbamoyl: NC(=O)CCCCC(=O)O, NC(=O)[CH]CCCC(=O)O + [H], 392
methoxycarbonyl: COC(=O)CCCCC(=O)O, COC(=O)[CH]CCCC(=O)O + [H], 392
mercapto: O=C(O)CCCCS, O=C(O)CCC[CH]S + [H], 395
hydroxy: O=C(O)CCCCO, O=C(O)CCC[CH]O + [H], 395
methoxy: COCCCCC(=O)O, CO[CH]CCCC(=O)O + [H], 397
acetoxy: CC(=O)OCCCCC(=O)O, CC(=O)O[CH]CCCC(=O)O + [H], 403
nitro: O=C(O)CCCC[N+](=O)[O-], O=C(O)CCC[CH][N+](=O)[O-] + [H], 404
cyclopropyl: O=C(O)CCCCC1CC1, O=C(O)CCC[CH]C1CC1 + [H], 407
hydroxymethyl: O=C(O)CCCCCO, O=C(O)CCC[CH]CO + [H], 407
chloro: O=C(O)CCCCCl, O=C(O)CCC[CH]Cl + [H], 408
methylsulfonyl: CS(=O)(=O)CCCCC(=O)O, CS(=O)(=O)[CH]CCCC(=O)O + [H], 412
ethyl: CCCCCCC(=O)O, CC[CH]CCCC(=O)O + [H], 412
tert-butyl: CC(C)(C)CCCCC(=O)O, CC(C)(C)[CH]CCCC(=O)O + [H], 413
bromo: O=C(O)CCCCBr, O=C(O)CCC[CH]Br + [H], 414
methyl: CCCCCC(=O)O, C[CH]CCCC(=O)O + [H], 414
benzyl: O=C(O)CCCCCc1ccccc1, O=C(O)CCC[CH]Cc1ccccc1 + [H], 415
isopropyl: CC(C)CCCCC(=O)O, CC(C)[CH]CCCC(=O)O + [H], 415
aminomethyl: NCCCCCC(=O)O, NC[CH]CCCC(=O)O + [H], 416
fluoro: O=C(O)CCCCF, O=C(O)CCC[CH]F + [H], 417
H: CCCCC(=O)O, [CH2]CCCC(=O)O + [H], 424
trifluoromethyl: O=C(O)CCCCC(F)(F)F, O=C(O)CCC[CH]C(F)(F)F + [H], 428

**Deprotonation enthalpy**

substituent: molecule, product, deprotonation enthalpy (kJ/mol)
carboxy: CN(CS(C)(=O)=O)C(=O)CC(=O)O, CN(CS(C)(=O)=O)C(=O)[CH-]C(=O)O, 1366
nitro: CN(CS(C)(=O)=O)C(=O)C[N+](=O)[O-], CN(CS(C)(=O)=O)C(=O)[CH-][N+](=O)[O-], 1373
formyl: CN(CS(C)(=O)=O)C(=O)CC=O, CN(CS(C)(=O)=O)C(=O)[CH-]C=O, 1385
cyano: CN(CS(C)(=O)=O)C(=O)CC#N, CN(CS(C)(=O)=O)C(=O)[CH-]C#N, 1388
methylsulfonyl: CN(CS(C)(=O)=O)C(=O)CS(C)(=O)=O, CN(CS(C)(=O)=O)C(=O)[CH-]S(C)(=O)=O, 1400
acetyl: CC(=O)CC(=O)N(C)CS(C)(=O)=O, CC(=O)[CH-]C(=O)N(C)CS(C)(=O)=O, 1403
methoxycarbonyl: COC(=O)CC(=O)N(C)CS(C)(=O)=O, COC(=O)[CH-]C(=O)N(C)CS(C)(=O)=O, 1419
trifluoromethyl: CN(CS(C)(=O)=O)C(=O)CC(F)(F)F, CN(CS(C)(=O)=O)C(=O)[CH-]C(F)(F)F, 1430
ethynyl: C#CCC(=O)N(C)CS(C)(=O)=O, C#C[CH-]C(=O)N(C)CS(C)(=O)=O, 1437
phenyl: CN(CS(C)(=O)=O)C(=O)Cc1ccccc1, CN(CS(C)(=O)=O)C(=O)[CH-]c1ccccc1, 1439
carbamoyl: CN(CS(C)(=O)=O)C(=O)CC(N)=O, CN(CS(C)(=O)=O)C(=O)[CH-]C(N)=O, 1443
vinyl: C=CCC(=O)N(C)CS(C)(=O)=O, C=C[CH-]C(=O)N(C)CS(C)(=O)=O, 1445
acetamido: CC(=O)NCC(=O)N(C)CS(C)(=O)=O, CC(=O)N[CH-]C(=O)N(C)CS(C)(=O)=O, 1460
mercapto: CN(CS(C)(=O)=O)C(=O)CS, CN(CS(C)(=O)=O)C(=O)[CH-]S, 1462
bromo: CN(CS(C)(=O)=O)C(=O)CBr, CN(CS(C)(=O)=O)C(=O)[CH-]Br, 1465
chloro: CN(CS(C)(=O)=O)C(=O)CCl, CN(CS(C)(=O)=O)C(=O)[CH-]Cl, 1466
methylthio: CSCC(=O)N(C)CS(C)(=O)=O, CS[CH-]C(=O)N(C)CS(C)(=O)=O, 1467
hydroxymethyl: CN(CS(C)(=O)=O)C(=O)CCO, CN(CS(C)(=O)=O)C(=O)[CH-]CO, 1472
benzyl: CN(CS(C)(=O)=O)C(=O)CCc1ccccc1, CN(CS(C)(=O)=O)C(=O)[CH-]Cc1ccccc1, 1486
aminomethyl: CN(CS(C)(=O)=O)C(=O)CCN, CN(CS(C)(=O)=O)C(=O)[CH-]CN, 1487
acetoxy: CC(=O)OCC(=O)N(C)CS(C)(=O)=O, CC(=O)O[CH-]C(=O)N(C)CS(C)(=O)=O, 1487
tert-butyl: CN(CS(C)(=O)=O)C(=O)CC(C)(C)C, CN(CS(C)(=O)=O)C(=O)[CH-]C(C)(C)C, 1489
hydroxy: CN(CS(C)(=O)=O)C(=O)CO, CN(CS(C)(=O)=O)C(=O)[CH-]O, 1493
fluoro: CN(CS(C)(=O)=O)C(=O)CF, CN(CS(C)(=O)=O)C(=O)[CH-]F, 1495
cyclopropyl: CN(CS(C)(=O)=O)C(=O)CC1CC1, CN(CS(C)(=O)=O)C(=O)[CH-]C1CC1, 1495
isopropyl: CC(C)CC(=O)N(C)CS(C)(=O)=O, CC(C)[CH-]C(=O)N(C)CS(C)(=O)=O, 1496
dimethylamino: CN(C)CC(=O)N(C)CS(C)(=O)=O, CN(C)[CH-]C(=O)N(C)CS(C)(=O)=O, 1498
amino: CN(CS(C)(=O)=O)C(=O)CN, CN(CS(C)(=O)=O)C(=O)[CH-]N, 1498
methoxy: COCC(=O)N(C)CS(C)(=O)=O, CO[CH-]C(=O)N(C)CS(C)(=O)=O, 1499
ethyl: CCCC(=O)N(C)CS(C)(=O)=O, CC[CH-]C(=O)N(C)CS(C)(=O)=O, 1499